# Computed conformers (isolated molecules, atoms numbered as in the SMILES, hydrogens last, machine-learned potential, ±0.1 kcal/mol)

## N=C(O)COc1ccccc1

| conformer | shape | energy above the lowest (kcal/mol) |
| --- | --- | --- |
| 1 | N1-C2-O3-H13 0°; N1-C2-C4-O5 0°; C2-C4-O5-C6 -179°; C4-O5-C6-C7 179° | 0.00 |
| 2 | N1-C2-O3-H13 -1°; N1-C2-C4-O5 -6°; C2-C4-O5-C6 -83°; C4-O5-C6-C7 -170° | 0.16 |
| 3 | N1-C2-O3-H13 174°; N1-C2-C4-O5 -153°; C2-C4-O5-C6 78°; C4-O5-C6-C7 173° | 1.72 |
| 4 | N1-C2-O3-H13 -174°; N1-C2-C4-O5 161°; C2-C4-O5-C6 175°; C4-O5-C6-C7 4° | 2.14 |
| 5 | N1-C2-O3-H13 -179°; N1-C2-C4-O5 178°; C2-C4-O5-C6 180°; C4-O5-C6-C7 -179° | 2.21 |

## CC(C)C(O)(O)CC(N)=O

| conformer | shape | energy above the lowest (kcal/mol) |
| --- | --- | --- |
| 1 | C1-C2-C4-O5 60°; C2-C4-O5-H18 -79°; C2-C4-O6-H19 -163°; C2-C4-C7-C8 -178°; C4-C7-C8-N9 127°; hydrogen bond O6-H···O10 1.87 Å | 0.00 |
| 2 | C1-C2-C4-O5 -62°; C2-C4-O5-H18 -78°; C2-C4-O6-H19 -161°; C2-C4-C7-C8 177°; C4-C7-C8-N9 129°; hydrogen bond O6-H···O10 1.84 Å | 0.04 |
| 3 | C1-C2-C4-O5 60°; C2-C4-O5-H18 -176°; C2-C4-O6-H19 180°; C2-C4-C7-C8 -176°; C4-C7-C8-N9 171°; hydrogen bond O5-H···O10 2.13 Å; hydrogen bond O6-H···O10 2.07 Å | 1.10 |
| 4 | C1-C2-C4-O5 65°; C2-C4-O5-H18 63°; C2-C4-O6-H19 176°; C2-C4-C7-C8 -165°; C4-C7-C8-N9 -34°; hydrogen bond N9-H···O5 2.09 Å | 2.01 |